**Electron affinities of radicals (calculated, gas phase, 298.15 K, machine-learned potential, ±0.5 kcal/mol)**

radical	anion	electron affinity (kcal/mol)
CS(=O)CC[CH]C#N	CS(=O)CC[CH-]C#N	40.5
CS(=O)[CH]CCC#N	CS(=O)[CH-]CCC#N	47.6
[CH2]S(=O)CCCC#N	[CH2-]S(=O)CCCC#N	49.7
O=C1NC(S)[C]1C(F)(F)F	O=C1NC(S)[C-]1C(F)(F)F	69.2
O=C1NC([S])C1C(F)(F)F	O=C1NC([S-])C1C(F)(F)F	72.0
O=C1[N]C(S)C1C(F)(F)F	O=C1[N-]C(S)C1C(F)(F)F	85.0